## Vibrations of CC(=O)Nc1cnc(NC(C)=O)cn1, C8H10N4O2, computed (gas phase, harmonic)

Vibrational wavenumbers, cm⁻¹: 8, 14, 33, 57, 67, 99, 113, 184, 189, 284, 313, 397, 400, 410, 432, 536, 538, 565, 593, 610, 636, 643, 645, 722, 792, 825, 897, 944, 970, 985, 992, 1019, 1022, 1044, 1059, 1059, 1193, 1255, 1259, 1276, 1302, 1312, 1396, 1407, 1410, 1478, 1478, 1493, 1495, 1499, 1540, 1567, 1607, 1636, 1759, 1762, 3059, 3059, 3138, 3138, 3160, 3160, 3252, 3254, 3625, 3626
Zero-point energy: 488.6 kJ/mol
Entropy at 298.15 K (vibrations below 60 cm^-1 counted as 60): 498.1 J/(mol K)
Rotational constants (GHz): 2.846, 0.273, 0.250